Computed isomers of C7H13NO2 (isolated molecules, 298.15 K, ±0.009 eV):

isomer                       enthalpy above the lowest of these (eV)
CO[C@@H]1CCC(=O)[C@H](N)C1   0.046
CO[C@@H]1CCC(=O)[C@@H](N)C1  0.000